Conformers (computed, gas phase, atoms numbered as in the SMILES, hydrogens last, ±0.4 kJ/mol)

C[C@@H](c1cnccn1)c1cnon1

conformer: shape, energy above the lowest (kJ/mol)
1: C1-C2-C3-C4 -117°; C1-C2-C9-C10 -65°, 0.00
2: C1-C2-C3-C4 75°; C1-C2-C9-C10 170°, 5.28
3: C1-C2-C3-C4 5°; C1-C2-C9-C10 -79°, 10.38
4: C1-C2-C3-C4 -164°; C1-C2-C9-C10 125°, 15.02

C[C@@H](c1cnccn1)c1nc(N(C)C)n[nH]1

1: C1-C2-C3-C4 -109°; C1-C2-C9-N10 95°; N10-C11-N12-C13 29°; hydrogen bond N16-H···N8 2.28 Å, 0.00
2: C1-C2-C3-C4 -106°; C1-C2-C9-N10 93°; N10-C11-N12-C13 -30°; hydrogen bond N16-H···N8 2.26 Å, 0.08
3: C1-C2-C3-C4 6°; C1-C2-C9-N10 6°; N10-C11-N12-C13 -166°, 4.40

C[C@@H](c1cncnc1)[C@H](COC[C@H]1CCCS1)c1cnnnc1

1: C1-C2-C3-C4 50°; C1-C2-C9-C10 -175°; C2-C9-C10-O11 -58°; C9-C10-O11-C12 173°; C10-O11-C12-C13 175°, 0.00
2: C1-C2-C3-C4 -125°; C1-C2-C9-C10 -173°; C2-C9-C10-O11 -51°; C9-C10-O11-C12 -176°; C10-O11-C12-C13 -176°, 0.79
3: C1-C2-C3-C4 39°; C1-C2-C9-C10 -44°; C2-C9-C10-O11 -56°; C9-C10-O11-C12 -174°; C10-O11-C12-C13 -168°, 4.63
4: C1-C2-C3-C4 -129°; C1-C2-C9-C10 -173°; C2-C9-C10-O11 -55°; C9-C10-O11-C12 -167°; C10-O11-C12-C13 -77°, 12.54
5: C1-C2-C3-C4 61°; C1-C2-C9-C10 -178°; C2-C9-C10-O11 -179°; C9-C10-O11-C12 -178°; C10-O11-C12-C13 -64°, 13.64

C[C@@H](c1cncnc1)[C@@H]1CC[C@@H]2CCCCO[C@@]23COC[C@@H]13

1: C1-C2-C3-C4 45°; C1-C2-C9-C10 -66°; C2 on C9 equatorial; C13 on C12 axial; O17 on C18 equatorial; C19 on C18 axial; C21 on C22 equatorial, 0.00
2: C1-C2-C3-C4 44°; C1-C2-C9-C10 -70°, 7.20
3: C1-C2-C3-C4 66°; C1-C2-C9-C10 174°; C2 on C9 equatorial; C13 on C12 axial; O17 on C18 equatorial; C19 on C18 axial; C21 on C22 equatorial, 8.37
4: C1-C2-C3-C4 -167°; C1-C2-C9-C10 62°, 10.00

C[C@@H](c1cncnc1)[C@@H]1CC[C@@H]2CCCCO[C@]23COC[C@H]13

1: C1-C2-C3-C4 63°; C1-C2-C9-C10 -179°, 0.00
2: C1-C2-C3-C4 58°; C1-C2-C9-C10 173°, 0.21
3: C1-C2-C3-C4 61°; C1-C2-C9-C10 180°, 3.00
4: C1-C2-C3-C4 -120°; C1-C2-C9-C10 175°, 3.90

C[C@@H](c1cncnc1)[C@@H]1CC[C@H]2CCCCO[C@]23COC[C@H]13

1: C1-C2-C3-C4 -121°; C1-C2-C9-C10 180°, 0.00
2: C1-C2-C3-C4 -120°; C1-C2-C9-C10 178°; C2 on C9 equatorial; C13 on C12 equatorial; O17 on C18 axial; C19 on C18 equatorial; C21 on C22 axial, 1.73
3: C1-C2-C3-C4 63°; C1-C2-C9-C10 176°, 7.96
4: C1-C2-C3-C4 26°; C1-C2-C9-C10 54°; C2 on C9 equatorial; C13 on C12 equatorial; O17 on C18 axial; C19 on C18 equatorial; C21 on C22 axial, 9.15